## Enthalpies of isomers (calculated, gas phase, 298.15 K)

### C4H7FN2O (±1.5 kJ/mol)

isomer                  ΔH relative to the lowest isomer listed (kJ/mol)
CO[C@@](N)(C#N)CF       122
N#C[C@@](O)(CN)CF       79
COC[C@@](N)(F)C#N       111
NC(=O)[C@@H]1C[N@]1CF   88
N#C[C@@](N)(CO)CF       81
N#CC[C@@](N)(O)CF       42
CC(=O)N[C@@H]1C[N@@]1F  275
CC(=O)NC(=N)CF          0

### C8H10O3 (±0.9 kJ/mol)

isomer                 ΔH relative to the lowest isomer listed (kJ/mol)
CO/C=C/C=C\C=C/C(=O)O  14
CO/C=C/C=C/C=C\C(=O)O  5
CO/C=C/C=C/C=C/C(=O)O  0
CO/C=C/C=C\C=C\C(=O)O  5

### C13H15Cl (±1 kJ/mol)

isomer                            ΔH relative to the lowest isomer listed (kJ/mol)
ClC/C=C/[C@@H]1C[C@@H]1Cc1ccccc1  1
ClC/C=C\[C@@H]1C[C@@H]1Cc1ccccc1  6
ClC/C=C/[C@@H]1C[C@H]1Cc1ccccc1   0
ClC/C=C\[C@@H]1C[C@H]1Cc1ccccc1   0

### C11H21P (±0.9 kJ/mol)

isomer                             ΔH relative to the lowest isomer listed (kJ/mol)
CP(C)[C@@H]1CCC[C@@H]2CCC[C@H]21   0
CP(C)[C@@H]1CCC[C@H]2CCC[C@H]21    12
CP(C)[C@@H]1CCC[C@H]2CCC[C@@H]21   8
CP(C)[C@@H]1CCC[C@@H]2CCC[C@@H]21  0

### C9H16O2S (±2 kJ/mol)

isomer                              ΔH relative to the lowest isomer listed (kJ/mol)
C=C[C@@H](OC(=O)CC(C)C)SC           0
CC(C)[C@@H]1CC[C@H]([S@](C)=O)C1=O  23
O=S(=O)(C1CCCC1)C1CCC1              61
CC(=O)[C@H]1CC[C@H]([S@@](C)=O)CC1  14
C[C@@H](CC1CCC1)OC(=O)CS            15

### C7H7NO3 (±2 kJ/mol)

isomer                 ΔH relative to the lowest isomer listed (kJ/mol)
CC(=O)c1cc(C(C)=O)on1  231
Nc1ccc(C(=O)O)cc1O     0
CC(=O)c1coc(C(C)=O)n1  131
C=Cc1coc(C(=O)OC)n1    182
O=C(O)c1cc(C2CC2)no1   262
C=Cc1cc(C(=O)OC)no1    270